## Calculated heats of reaction (isolated molecules, 298.15 K, ±0.03 eV)

{"reaction": "FC(F)(F)OBCCc1ccccc1 + chlorine, ClCl ⇌ FC(F)(F)OBCCc1ccccc1Cl + hydrogen chloride, Cl", "reaction_enthalpy_ev": -1.309, "delta_g_ev": -1.286}
{"reaction": "FC(F)(F)OBCCc1ccccc1 + chlorine, ClCl ⇌ FC(F)(F)OBCC(Cl)c1ccccc1 + hydrogen chloride, Cl", "reaction_enthalpy_ev": -1.284, "delta_g_ev": -1.267}
{"reaction": "FC(F)(F)OBCCc1ccccc1 + nitric acid, O[N+](=O)[O-] ⇌ O=[N+]([O-])c1cccc(CCBOC(F)(F)F)c1 + water, O", "reaction_enthalpy_ev": -1.341, "delta_g_ev": -1.266}
{"reaction": "FC(F)(F)OBCCc1ccccc1 + methane, C ⇌ CCBOC(F)(F)F + toluene, Cc1ccccc1", "reaction_enthalpy_ev": 0.125, "delta_g_ev": -0.044}
{"reaction": "FC(F)(F)OBCCc1ccccc1 + methane, C ⇌ CBOC(F)(F)F + ethylbenzene, CCc1ccccc1", "reaction_enthalpy_ev": 0.024, "delta_g_ev": -0.140}
{"reaction": "FC(F)(F)OBCCc1ccccc1 + chlorine, ClCl ⇌ FC(F)(F)OBCCc1cccc(Cl)c1 + hydrogen chloride, Cl", "reaction_enthalpy_ev": -1.287, "delta_g_ev": -1.254}
{"reaction": "FC(F)(F)OBCCc1ccccc1 + nitric acid, O[N+](=O)[O-] ⇌ O=[N+]([O-])c1ccccc1CCBOC(F)(F)F + water, O", "reaction_enthalpy_ev": -1.207, "delta_g_ev": -1.143}
{"reaction": "FC(F)(F)OBCCc1ccccc1 + chlorine, ClCl ⇌ FC(F)(F)OBC(Cl)Cc1ccccc1 + hydrogen chloride, Cl", "reaction_enthalpy_ev": -1.245, "delta_g_ev": -1.226}
{"reaction": "[N-]=[N+]=NC(=O)CC(=O)NCc1ccccc1 + chlorine, ClCl ⇌ [N-]=[N+]=NC(=O)CC(=O)NCc1ccccc1Cl + hydrogen chloride, Cl", "reaction_enthalpy_ev": -1.322, "delta_g_ev": -1.278}
{"reaction": "[N-]=[N+]=NC(=O)CC(=O)NCc1ccccc1 + methane, C ⇌ CCC(=O)NCc1ccccc1 + [N-]=[N+]=NC=O", "reaction_enthalpy_ev": 0.428, "delta_g_ev": 0.293}
{"reaction": "[N-]=[N+]=NC(=O)CC(=O)NCc1ccccc1 + acetylene, C#C ⇌ O=C(CC(=O)n1ccnn1)NCc1ccccc1", "reaction_enthalpy_ev": -2.640, "delta_g_ev": -2.058}
{"reaction": "[N-]=[N+]=NC(=O)CC(=O)NCc1ccccc1 + water, O ⇌ aminomethylbenzene, NCc1ccccc1 + [N-]=[N+]=NC(=O)CC(=O)O", "reaction_enthalpy_ev": 0.424, "delta_g_ev": 0.293}
{"reaction": "[N-]=[N+]=NC(=O)CC(=O)NCc1ccccc1 ⇌ O=C=NCC(=O)NCc1ccccc1 + nitrogen, N#N", "reaction_enthalpy_ev": -2.328, "delta_g_ev": -2.831}
{"reaction": "[N-]=[N+]=NC(=O)CC(=O)NCc1ccccc1 + hydrogen, [H][H] ⇌ NC(=O)CC(=O)NCc1ccccc1 + nitrogen, N#N", "reaction_enthalpy_ev": -3.688, "delta_g_ev": -3.790}
{"reaction": "[N-]=[N+]=NC(=O)CC(=O)NCc1ccccc1 + nitric acid, O[N+](=O)[O-] ⇌ [N-]=[N+]=NC(=O)CC(=O)NCc1ccccc1[N+](=O)[O-] + water, O", "reaction_enthalpy_ev": -1.278, "delta_g_ev": -1.170}
{"reaction": "[N-]=[N+]=NC(=O)CC(=O)NCc1ccccc1 + methane, C ⇌ CCC(=O)N=[N+]=[N-] + O=CNCc1ccccc1", "reaction_enthalpy_ev": 0.337, "delta_g_ev": 0.184}
{"reaction": "NC=CC=CC(F)F + methane, C ⇌ C=CC=CN + CC(F)F", "reaction_enthalpy_ev": 0.133, "delta_g_ev": 0.061}
{"reaction": "NC=CC=CC(F)F + hydrogen, [H][H] ⇌ NCCC=CC(F)F", "reaction_enthalpy_ev": -0.805, "delta_g_ev": -0.430}
{"reaction": "NC=CC=CC(F)F + water, O ⇌ NC=CC(O)CC(F)F", "reaction_enthalpy_ev": -0.291, "delta_g_ev": 0.199}
{"reaction": "NC=CC=CC(F)F + methane, C ⇌ C=CN + CC=CC(F)F", "reaction_enthalpy_ev": 0.393, "delta_g_ev": 0.305}
{"reaction": "NC=CC=CC(F)F + ethylene, C=C ⇌ NC1C=CC(C(F)F)CC1", "reaction_enthalpy_ev": -1.534, "delta_g_ev": -0.906}
{"reaction": "NC=CC=CC(F)F + water, O ⇌ NCC(O)C=CC(F)F", "reaction_enthalpy_ev": -0.075, "delta_g_ev": 0.439}
{"reaction": "NC=CC=CC(F)F + hydrogen chloride, Cl ⇌ NCC(Cl)C=CC(F)F", "reaction_enthalpy_ev": -0.160, "delta_g_ev": 0.306}
{"reaction": "NC=CC=CC(F)F + bromine, BrBr ⇌ NC(Br)C(Br)C=CC(F)F", "reaction_enthalpy_ev": -0.958, "delta_g_ev": -0.451}
{"reaction": "C#CCC=CC(=O)CC(F)(F)F + chlorine, ClCl ⇌ C#CCC=CC(=O)C(Cl)C(F)(F)F + hydrogen chloride, Cl", "reaction_enthalpy_ev": -0.952, "delta_g_ev": -0.926}
{"reaction": "C#CCC=CC(=O)CC(F)(F)F + hydrogen chloride, Cl ⇌ C#CCC(Cl)CC(=O)CC(F)(F)F", "reaction_enthalpy_ev": -0.609, "delta_g_ev": -0.121}
{"reaction": "C#CCC=CC(=O)CC(F)(F)F + methane, C ⇌ C#CCC=CC + O=CCC(F)(F)F", "reaction_enthalpy_ev": 0.447, "delta_g_ev": 0.314}
{"reaction": "C#CCC=CC(=O)CC(F)(F)F + methanol, CO ⇌ C#CCC=CC(O)(CC(F)(F)F)OC", "reaction_enthalpy_ev": -0.317, "delta_g_ev": 0.254}
{"reaction": "C#CCC=CC(=O)CC(F)(F)F + hydroxylamine, NO ⇌ C#CCC=CC(CC(F)(F)F)=NO + water, O", "reaction_enthalpy_ev": -0.558, "delta_g_ev": -0.471}
{"reaction": "C#CCC=CC(=O)CC(F)(F)F + hydrogen bromide, Br ⇌ C#CCC(Br)CC(=O)CC(F)(F)F", "reaction_enthalpy_ev": -0.673, "delta_g_ev": -0.185}
{"reaction": "C#CCC=CC(=O)CC(F)(F)F + hydrogen, [H][H] ⇌ C#CCC=CC(O)CC(F)(F)F", "reaction_enthalpy_ev": -0.630, "delta_g_ev": -0.253}
{"reaction": "C#CCC=CC(=O)CC(F)(F)F + bromine, BrBr ⇌ C#CCC(Br)C(Br)C(=O)CC(F)(F)F", "reaction_enthalpy_ev": -1.039, "delta_g_ev": -0.510}